Conformers, computed (gas phase, atoms numbered as in the SMILES, hydrogens last, ±0.4 kJ/mol):

CO[C@H]1N[C@H]2[C@@H](N(C)C)C[C@](N)([Si](C)(C)C)CO[C@]2(N(C)C)O1:

| conformer | shape | relative energy (kJ/mol) |
| --- | --- | --- |
| 1 | C1-O2-C3-N4 80°; C5-C6-N7-C8 149°; C10-C11-N12-H39 168°; C10-C11-Si13-C14 162°; O18-C19-N20-C21 -60° | 0.00 |
| 2 | C1-O2-C3-N4 173°; C5-C6-N7-C8 -84°; C10-C11-N12-H39 62°; C10-C11-Si13-C14 59°; O18-C19-N20-C21 174° | 6.56 |
| 3 | C1-O2-C3-N4 80°; C5-C6-N7-C8 -85°; C10-C11-N12-H39 -53°; C10-C11-Si13-C14 -171°; O18-C19-N20-C21 -59° | 14.36 |
| 4 | C1-O2-C3-N4 171°; C5-C6-N7-C8 -82°; C10-C11-N12-H39 66°; C10-C11-Si13-C14 -64°; O18-C19-N20-C21 59° | 14.75 |
| 5 | C1-O2-C3-N4 175°; C5-C6-N7-C8 -151°; C10-C11-N12-H39 176°; C10-C11-Si13-C14 57°; O18-C19-N20-C21 179°; hydrogen bond N12-H···N20 2.23 Å | 25.05 |

CO[C@H]1N[C@@H]2[C@@H](N(C)C)C[C@](N)([Si](C)(C)C)CO[C@@]2(N(C)C)O1:

| conformer | shape | relative energy (kJ/mol) |
| --- | --- | --- |
| 1 | C1-O2-C3-N4 -179°; C5-C6-N7-C8 -160°; C10-C11-N12-H39 159°; C10-C11-Si13-C14 65°; O18-C19-N20-C21 52° | 0.00 |
| 2 | C1-O2-C3-N4 -179°; C5-C6-N7-C8 -32°; C10-C11-N12-H39 -32°; C10-C11-Si13-C14 -176°; O18-C19-N20-C21 179°; hydrogen bond N12-H···N7 2.29 Å | 4.98 |
| 3 | C1-O2-C3-N4 -64°; C5-C6-N7-C8 -39°; C10-C11-N12-H39 101°; C10-C11-Si13-C14 67°; O18-C19-N20-C21 -179° | 7.34 |
| 4 | C1-O2-C3-N4 -178°; C5-C6-N7-C8 -167°; C10-C11-N12-H39 82°; C10-C11-Si13-C14 168°; O18-C19-N20-C21 -178° | 9.84 |
| 5 | C1-O2-C3-N4 71°; C5-C6-N7-C8 -169°; C10-C11-N12-H39 91°; C10-C11-Si13-C14 46°; O18-C19-N20-C21 55° | 12.32 |

CO[C@H]1N[C@@H]2CC[C@H]2[C@H]1CC[C@H]1CCC[C@H]2O[C@H](Br)C[C@@H]3N[C@]123:

| conformer | shape | relative energy (kJ/mol) |
| --- | --- | --- |
| 1 | C1-O2-C3-N4 79°; C8-C9-C10-C11 -170°; C9-C10-C11-C12 180°; C10-C11-C12-C13 56° | 0.00 |
| 2 | C1-O2-C3-N4 78°; C8-C9-C10-C11 -72°; C9-C10-C11-C12 177°; C10-C11-C12-C13 72° | 0.07 |
| 3 | C1-O2-C3-N4 66°; C8-C9-C10-C11 -168°; C9-C10-C11-C12 -172°; C10-C11-C12-C13 -63° | 2.61 |

CO[C@H]1N[C@H]2CCC[C@H]([N+](=O)[O-])[C@H]2c2c(C(F)F)ccnc21:

| conformer | shape | relative energy (kJ/mol) |
| --- | --- | --- |
| 1 | C1-O2-C3-N4 168°; C8-C9-N10-O11 -61°; C14-C15-C16-F17 -66°; N4 on C5 axial; N10 on C9 equatorial; C14 on C13 equatorial | 0.00 |
| 2 | C1-O2-C3-N4 -67°; C8-C9-N10-O11 139°; C14-C15-C16-F17 -63°; N4 on C5 axial; N10 on C9 equatorial; C14 on C13 equatorial | 3.99 |
| 3 | C1-O2-C3-N4 174°; C8-C9-N10-O11 160°; C14-C15-C16-F17 179°; N4 on C5 axial; N10 on C9 equatorial; C14 on C13 equatorial | 14.80 |

CO[C@H]1N[C@H]2CCC[C@H]([N+](=O)[O-])[C@@H]2c2c(C(F)F)ccnc21:

| conformer | shape | relative energy (kJ/mol) |
| --- | --- | --- |
| 1 | C1-O2-C3-N4 134°; C8-C9-N10-O11 -135°; C14-C15-C16-F17 34°; N4 on C5 equatorial; N10 on C9 axial; C14 on C13 equatorial | 0.00 |
| 2 | C1-O2-C3-N4 -65°; C8-C9-N10-O11 -64°; C14-C15-C16-F17 161° | 0.60 |
| 3 | C1-O2-C3-N4 -65°; C8-C9-N10-O11 -47°; C14-C15-C16-F17 160°; N4 on C5 equatorial; N10 on C9 axial; C14 on C13 equatorial | 5.21 |
| 4 | C1-O2-C3-N4 136°; C8-C9-N10-O11 -61°; C14-C15-C16-F17 162° | 6.31 |

CO[C@H]1N[C@H]2CS[C@H](Cl)CCC[C@H]2[C@@H]1[C@H](O)c1ncn[nH]1:

| conformer | shape | relative energy (kJ/mol) |
| --- | --- | --- |
| 1 | C1-O2-C3-N4 66°; C13-C14-C15-O16 -61°; C14-C15-O16-H40 -168°; C14-C15-C17-N18 -179°; hydrogen bond N21-H···O2 1.95 Å | 0.00 |
| 2 | C1-O2-C3-N4 65°; C13-C14-C15-O16 176°; C14-C15-O16-H40 23°; C14-C15-C17-N18 -86°; hydrogen bond O16-H···O2 2.03 Å | 12.45 |
| 3 | C1-O2-C3-N4 -51°; C13-C14-C15-O16 -59°; C14-C15-O16-H40 -173°; C14-C15-C17-N18 -173°; hydrogen bond N21-H···O2 1.94 Å | 17.70 |
| 4 | C1-O2-C3-N4 69°; C13-C14-C15-O16 177°; C14-C15-O16-H40 25°; C14-C15-C17-N18 -75°; hydrogen bond O16-H···O2 2.02 Å | 20.41 |